**Conformers of CS(=O)(=O)[C@H]1NCCc2ccccc21 (computed, isolated molecules, atoms numbered as in the SMILES, hydrogens last, machine-learned potential, ±0.004 eV)**

conformer,shape,ΔE (eV)
1,C1-S2-C5-N6 -94°,0.000
2,C1-S2-C5-N6 52°,0.072
3,C1-S2-C5-N6 50°,0.134
4,C1-S2-C5-N6 -58°,0.215
5,C1-S2-C5-N6 60°,0.266